# Computed geometry and vibrations (gas phase, Å, at the energy minimum)

## CS(=O)(=O)[C@@H]1CCCCCCS1, C8H16O2S2

Frequencies (harmonic, cm-1): 56, 101, 110, 155, 178, 195, 223, 227, 233, 294, 313, 318, 357, 368, 422, 442, 501, 512, 579, 665, 683, 711, 755, 783, 795, 815, 865, 929, 950, 966, 972, 993, 1033, 1036, 1099, 1110, 1133, 1161, 1172, 1185, 1216, 1238, 1277, 1279, 1304, 1320, 1330, 1346, 1360, 1373, 1394, 1400, 1405, 1414, 1456, 1467, 1476, 1482, 1487, 1493, 1502, 1528, 3018, 3022, 3036, 3044, 3053, 3058, 3061, 3066, 3067, 3075, 3078, 3096, 3125, 3166, 3168, 3190
Zero-point energy: 6.525 eV
Entropy at 298.15 K (vibrations below 60 cm^-1 counted as 60): 462.2 J/(mol K)
Rotational constants (GHz): 1.246, 0.560, 0.471

28
CS(=O)(=O)[C@@H]1CCCCCCS1 C8H16O2S2
C 0.891 -0.562 -0.912
C -1.383 0.743 -0.784
H -3.007 0.977 0.601
H 3.796 -0.509 -1.605
C 3.576 0.293 -0.906
H 1.367 -1.329 -1.529
C -2.105 -0.912 1.092
H 4.217 1.149 -1.099
C -1.193 -0.473 2.230
S 1.083 -1.228 0.756
H -0.358 -0.028 -2.524
H -3.248 -0.283 -0.587
H -1.851 1.357 -1.554
O 1.825 1.212 -2.590
H -1.121 -1.301 2.939
C -0.510 -0.313 -1.483
H -0.764 1.429 -0.212
H -3.020 -1.309 1.536
S 1.937 0.885 -1.195
O 1.653 1.894 -0.212
H -1.635 -1.753 0.577
H 0.849 -0.017 2.739
H 0.282 0.927 1.389
C 0.225 -0.055 1.846
H -1.649 0.361 2.771
H 3.665 -0.036 0.124
C -2.503 0.158 0.081
H -1.020 -1.278 -1.492

## CS(=O)(=O)[C@@H]1CCCCO[C@@]1(O)B(O)O, C7H15BO6S

Frequencies (harmonic, cm-1): 50, 60, 102, 114, 121, 172, 176, 202, 212, 233, 244, 258, 275, 280, 310, 331, 356, 387, 412, 463, 484, 502, 521, 547, 566, 613, 619, 660, 700, 741, 815, 842, 878, 909, 939, 956, 977, 981, 993, 1012, 1031, 1053, 1064, 1103, 1127, 1138, 1162, 1182, 1228, 1243, 1283, 1288, 1310, 1336, 1350, 1352, 1363, 1369, 1378, 1389, 1416, 1445, 1458, 1465, 1474, 1494, 1509, 1512, 1527, 3042, 3046, 3057, 3059, 3067, 3070, 3086, 3088, 3109, 3126, 3169, 3193, 3794, 3835, 3855
Zero-point energy: 6.612 eV
Entropy at 298.15 K (vibrations below 60 cm^-1 counted as 60): 517.6 J/(mol K)
Rotational constants (GHz): 0.678, 0.568, 0.412

30
CS(=O)(=O)[C@@H]1CCCCO[C@@]1(O)B(O)O C7H15BO6S
H -1.444 3.210 -1.240
H 0.575 0.198 -1.260
C -0.197 2.422 0.317
C -0.895 2.292 -1.031
H -0.151 2.193 -1.823
C -0.757 -0.663 0.176
O -1.587 -3.079 -0.151
C 0.568 0.023 -0.179
H -1.545 -3.009 0.806
H 1.834 1.677 0.223
O 1.437 -2.418 -0.451
H 1.514 -1.536 2.221
H 0.292 3.393 0.380
H -1.312 -2.610 -2.529
H -2.908 1.478 -1.064
B -1.105 -1.952 -0.722
C 0.858 1.327 0.560
C -1.886 1.107 -1.067
O -0.765 -1.066 1.535
S 1.938 -1.128 -0.059
H 2.771 -0.269 1.978
H -1.751 0.502 -1.963
O -1.829 0.275 0.093
H 3.163 -1.981 1.680
O 3.046 -0.547 -0.761
H 0.940 1.134 1.631
C 2.381 -1.226 1.647
O -1.069 -1.802 -2.073
H -1.167 -0.339 2.022
H -0.949 2.394 1.104

## CS(=O)(=O)[C@@H]1CCCN1, C5H11NO2S

Frequencies (harmonic, cm-1): 61, 100, 170, 193, 229, 239, 294, 325, 374, 496, 509, 555, 616, 686, 780, 837, 888, 893, 934, 961, 964, 968, 981, 1062, 1098, 1146, 1176, 1189, 1224, 1260, 1272, 1306, 1330, 1339, 1360, 1366, 1389, 1453, 1458, 1471, 1494, 1503, 1535, 3011, 3060, 3064, 3074, 3084, 3101, 3125, 3143, 3167, 3185, 3588
Zero-point energy: 4.593 eV
Entropy at 298.15 K (vibrations below 60 cm^-1 counted as 60): 395.1 J/(mol K)
Rotational constants (GHz): 2.619, 1.128, 1.017

20
CS(=O)(=O)[C@@H]1CCCN1 C5H11NO2S
H -0.615 3.076 0.158
C 1.335 -0.891 -0.346
C 0.621 0.352 0.193
C 0.322 -2.004 -0.080
H 0.783 -2.987 -0.026
C -0.299 -1.584 1.245
H 1.614 -0.794 -1.393
H 1.305 1.099 0.598
H -1.940 1.859 0.224
S -0.188 1.189 -1.191
C -1.230 2.381 -0.409
H -1.736 2.900 -1.219
H -0.263 0.336 2.046
H -0.434 -2.005 -0.862
H 0.333 -1.903 2.080
H -1.295 -1.996 1.390
O 0.839 1.884 -1.919
N -0.363 -0.115 1.151
H 2.243 -1.048 0.237
O -1.031 0.250 -1.877